Reaction enthalpies from bond strengths, calculated (isolated molecules, 298.15 K, bond dissociation enthalpies in kJ/mol, ±1.9 kJ/mol):

methylcyclopentane (CC1CCCC1) + chlorine (ClCl) → CC1CCCC1Cl + hydrogen chloride (Cl)
Broken: C-H in methylcyclopentane (CC1CCCC1) 404.0, Cl-Cl in chlorine (ClCl) 242.0
Formed: C-Cl in CC1CCCC1Cl 349.9, H-Cl in hydrogen chloride (Cl) 431.1
ΔH = 646.0 - 781.0 = -135.0 kJ/mol